Reaction enthalpies from bond strengths, computed (isolated molecules, 298.15 K, bond dissociation enthalpies in kcal/mol, machine-learned potential, ±0.5 kcal/mol)

FC(F)(F)C(Cl)CBr + Cl (hydrogen chloride) → FC(F)(F)C(Cl)CCl + Br (hydrogen bromide); broken C-Br in FC(F)(F)C(Cl)CBr 68.0, Cl-H in Cl (hydrogen chloride) 103.0; formed C-Cl in FC(F)(F)C(Cl)CCl 81.7, Br-H in Br (hydrogen bromide) 87.2; ΔH 171.0 - 168.9 = 2.1 kcal/mol